**Calculated enthalpies of isomers of C5H9FN2O2 (isolated molecules, 298.15 K, ±0.8 kJ/mol)**

isomer: ΔH relative to the lowest isomer listed (kJ/mol)
CN(C)/C=N\OC(=O)CF: 13
CN(C)/C=N/OC(=O)CF: 0